## Enthalpies of isomers (computed, isolated molecules, 298.15 K)

### C8H10ClF3O (±0.2 kcal/mol)

isomer                           enthalpy above the lowest of these (kcal/mol)
FC(F)(F)O[C@@H]1CCC=C[C@H]1CCl   0.0
FC(F)(F)O[C@@H]1CCC=C[C@@H]1CCl  1.1

### C9H10O3 (±0.2 kcal/mol)

isomer                           enthalpy above the lowest of these (kcal/mol)
CC(=O)O[C@H]1C=C[C@H](C=O)C=C1   0.0
CC(=O)O[C@H]1C=C[C@@H](C=O)C=C1  0.2

### C11H10N4O (±0.7 kcal/mol)

isomer                          enthalpy above the lowest of these (kcal/mol)
O=C(Nc1ccccc1)Nc1ncccn1         0.0
O=C(Nc1ccccc1)Nc1ccncn1         1.8
Nc1cc(C(=O)Nc2ccccn2)ccn1       4.8
O=C(Nc1ccccc1)Nc1cnccn1         8.9
c1cc(OCc2nnc[nH]2)c2cc[nH]c2c1  39.8
CN(C(=O)c1ccccc1)c1cncnn1       49.7
CC(=O)c1ccnc(Cc2cnncn2)c1       52.2
C(=N\c1cnncn1)/c1occ2c1CCC2     76.8

### C10H7F3O2 (±0.7 kcal/mol)

isomer                         enthalpy above the lowest of these (kcal/mol)
O=C(O)c1cccc(/C=C/C(F)(F)F)c1  0.0
O=C(O)/C=C/c1ccc(C(F)(F)F)cc1  0.5
O=Cc1cccc(C(=O)CC(F)(F)F)c1    10.1
CC(=O)C(=O)c1ccc(C(F)(F)F)cc1  11.8
OCc1cc2ccc(C(F)(F)F)cc2o1      14.3
O=CCC(=O)c1cccc(C(F)(F)F)c1    14.5
O=CCC(=O)c1ccc(C(F)(F)F)cc1    14.6
O=C(CC(=O)C(F)(F)F)c1ccccc1    17.1
Cc1ccc(C(=O)C(=O)C(F)(F)F)cc1  21.7
O=C(Cc1ccccc1)C(=O)C(F)(F)F    24.5
COc1ccc2cc(C(F)(F)F)oc2c1      24.9
FC(F)(F)OC=C=COc1ccccc1        62.3